Computed electron affinities of radicals (gas phase, 298.15 K, machine-learned potential, ±2 kJ/mol)

| radical | anion | electron affinity (kJ/mol) |
| --- | --- | --- |
| [O]CCCSC(=O)CC1CCC1 | O=C(CC1CCC1)SCCC[O-] | 201 |
| [O]CCCC(=O)SC[SiH3] | O=C(CCC[O-])SC[SiH3] | 211 |
| [O]CCCSC(=O)CCCl | O=C(CCCl)SCCC[O-] | 218 |
| [O]CCCC(=O)SCC1CO1 | O=C(CCC[O-])SCC1CO1 | 220 |
| O=C([CH]CCO)SCC1CO1 | O=C([CH-]CCO)SCC1CO1 | 230 |
| O=C([CH]C1CCC1)SCCCO | O=C([CH-]C1CCC1)SCCCO | 233 |
| O=C([CH]CCO)SC[SiH3] | O=C([CH-]CCO)SC[SiH3] | 242 |
| O=C([CH]CCl)SCCCO | O=C([CH-]CCl)SCCCO | 292 |